Car of single atoms of Br and K, K13Br13, calculated

Start (Å):
K (-9.97, 0.05, -0.03); K (-6.87, 0.02, 0.03); Br (-4.04, 0.09, 0.04); Br (-1.16, 0.00, -0.07); K (1.73, 0.10, 0.03); K (4.60, -0.07, 0.00); Br (7.49, -0.03, 0.05); Br (10.01, 0.59, -0.06); K (9.94, 3.54, -0.00); Br (7.60, 4.08, -0.01); Br (4.74, 4.36, -0.03); Br (3.50, 6.88, -0.04); Br (1.16, 8.03, -0.00); K (-1.81, 7.82, -0.01); Br (-4.21, 7.29, -0.04); Br (-5.61, 4.78, -0.08); Br (-7.97, 4.06, 0.00); K (-9.98, 3.05, -0.06); K (-3.20, -2.91, 0.05); K (-8.81, -2.99, -0.03); K (-7.26, -5.38, 0.03); K (-4.64, -5.43, -0.05); Br (8.73, -2.95, -0.06); Br (3.26, -2.87, -0.04); K (4.58, -5.32, 0.01); K (7.36, -5.33, -0.11)

Relaxed: K13Br13
Energy released: 3251 kJ/mol, ±2%


Heart of single atoms of O and Si, Si10O10

Start (Å):
O (0.03, 1.64, -0.01); Si (0.67, 3.02, -0.11); O (2.04, 3.81, 0.01); Si (3.59, 3.79, 0.02); O (4.90, 2.81, -0.02); Si (5.20, 1.26, 0.11); O (4.79, -0.25, -0.02); Si (3.83, -1.58, 0.01); O (2.72, -2.64, -0.03); Si (1.51, -3.73, 0.00); O (0.27, -4.98, 0.06); Si (-1.31, -3.65, -0.03); O (-2.61, -2.74, 0.01); Si (-3.84, -1.53, -0.00); O (-4.82, -0.26, 0.02); Si (-5.27, 1.18, 0.10); O (-4.95, 2.80, -0.04); Si (-3.65, 3.74, -0.06); O (-2.17, 3.87, 0.03); Si (-0.77, 3.08, 0.06)

Relaxed: Si10O10
Energy released: 3301 kJ/mol, ±2%

Relaxed positions (Å):
O 0.22 2.86 -0.42
Si 0.89 1.53 0.20
O 0.50 1.38 1.81
Si 1.61 1.10 3.04
O 3.02 1.06 2.19
Si 3.25 1.46 0.58
O 3.87 0.11 -0.15
Si 3.51 -1.27 -0.97
O 1.86 -1.23 -1.10
Si 0.41 -0.54 -0.82
O -0.47 -0.48 -2.22
Si -1.97 -1.21 -2.44
O -2.22 -1.89 -0.94
Si -1.16 -1.90 0.34
O -1.86 -1.13 1.61
Si -2.52 0.33 2.01
O -2.54 1.10 0.55
Si -3.09 1.55 -0.94
O -2.22 2.92 -1.24
Si -0.93 3.90 -0.98


Snake of single atoms of C, C12

Start (Å):
C (0.09, 0.01, 0.05); C (0.68, 1.01, 0.03); C (1.67, 1.53, 0.13); C (2.45, 0.85, -0.03); C (3.12, -0.17, -0.08); C (3.76, -1.13, 0.01); C (4.67, -1.55, 0.07); C (5.48, -0.72, 0.09); C (6.22, 0.33, 0.03); C (6.76, 1.32, -0.08); C (7.92, 1.40, 0.02); C (8.49, 0.45, 0.02)

Relaxed: C12
Energy released: 582 kcal/mol, ±2%

Relaxed positions (Å):
C (-2.78, 0.26, -0.02); C (-1.49, 0.26, -0.01); C (-0.19, 0.26, -0.01); C (1.08, 0.27, 0.00); C (2.36, 0.27, 0.01); C (3.63, 0.28, 0.02); C (4.92, 0.28, 0.02); C (6.19, 0.29, 0.03); C (7.47, 0.29, 0.04); C (8.74, 0.29, 0.04); C (10.04, 0.29, 0.05); C (11.33, 0.29, 0.06)


Table of single atoms of H and Li, H4Li18

Start (Å):
Li (-3.09, -2.02, -0.06); Li (-1.59, -2.00, -0.03); Li (-0.17, -2.02, 0.05); Li (1.36, -2.08, 0.14); Li (2.80, -1.86, 0.04); Li (3.10, -0.91, 0.18); Li (3.13, 0.71, 0.02); Li (3.06, 2.09, -0.02); Li (1.65, 2.09, 0.10); Li (0.14, 2.03, 0.11); Li (-1.32, 1.98, 0.01); Li (-2.82, 2.01, 0.05); Li (-3.05, 0.99, 0.01); Li (-3.01, -0.60, 0.03); H (-3.11, -2.14, -1.56); H (-3.14, -2.10, -3.10); Li (-3.16, 2.15, -1.56); Li (-3.21, 1.96, -3.08); H (3.08, -2.11, -1.55); H (3.11, -1.95, -3.14); Li (2.98, 2.07, -1.55); Li (3.19, 2.10, -3.03)

Relaxed: Li18 and 2 H2
Energy released: 1305 kcal/mol, ±2%

Relaxed positions (Å):
Li -3.41 -2.40 0.09
Li -0.56 -3.17 1.20
Li 0.70 -0.46 2.34
Li 0.56 -1.24 -0.84
Li 2.39 -2.86 0.48
Li 3.42 -0.19 1.17
Li 1.35 1.22 0.11
Li 3.39 2.80 0.75
Li 0.55 2.98 2.04
Li 0.07 1.25 -2.50
Li -1.21 1.91 -0.08
Li -2.66 3.31 1.68
Li -4.01 0.94 0.19
Li -1.63 -0.52 0.83
H -2.04 -2.74 -4.53
H -2.40 -2.38 -5.08
Li -2.57 3.04 -1.96
Li -2.40 -0.23 -1.96
H 3.04 -2.61 -4.17
H 3.45 -2.69 -4.78
Li 0.80 3.75 -1.06
Li 3.10 0.65 -1.84

Heated to 2200 K, 1.5 ps at each temperature: Li7, 5 Li2, 2 H2 (hydrogen) and Li


Tree of single atoms of S and Zn, Zn6S6

Start (Å):
Zn 0.02 0.07 0.00
S -0.06 2.08 -0.07
Zn 0.02 4.25 0.00
Zn -0.02 6.31 -0.05
S 0.13 8.41 0.08
Zn -0.04 10.52 -0.07
Zn -4.54 4.45 -0.01
Zn -2.35 3.77 -0.04
S 2.27 3.83 0.00
S 4.60 4.40 -0.08
S -3.03 8.13 0.03
S 3.05 8.28 -0.02

Relaxed: Zn5S6 and Zn
Energy released: 306 kcal/mol, ±2%

Relaxed positions (Å):
Zn (2.25, -0.16, 0.97); S (-1.04, 1.94, 0.16); Zn (1.10, 2.06, 0.09); Zn (0.92, 6.35, -0.09); S (-0.62, 8.52, -0.64); Zn (-1.12, 11.23, 1.45); Zn (-2.20, 6.11, -0.53); Zn (-1.10, 4.01, -0.59); S (2.70, 3.44, -0.54); S (1.24, 4.66, -1.45); S (-2.62, 8.25, -0.14); S (0.54, 8.11, 1.08)

Heated to 2200 K, 1.5 ps at each temperature: Zn3S6 and 3 Zn


Wheel of single atoms of Al and O, Al12O15

Start (Å):
Al (5.69, 0.01, 0.04); Al (5.20, 1.87, -0.06); Al (4.23, 3.45, -0.01); O (2.92, 4.94, 0.07); O (0.85, 5.48, 0.01); O (-0.96, 5.50, -0.05); Al (-2.83, 4.97, 0.09); Al (-4.16, 3.50, -0.04); O (-5.16, 1.86, 0.01); O (-5.71, -0.08, -0.04); O (-5.19, -1.90, 0.04); O (-4.19, -3.57, -0.08); O (-2.84, -4.84, 0.01); O (-1.05, -5.35, -0.01); O (0.94, -5.36, 0.02); O (2.85, -4.91, 0.07); Al (4.21, -3.53, 0.03); Al (5.15, -1.86, 0.04); Al (-3.82, -0.02, -0.01); Al (-2.01, -0.07, -0.03); Al (-0.00, -0.02, 0.03); O (1.94, -0.06, 0.16); O (3.77, 0.02, 0.03); O (-0.07, -3.84, 0.02); Al (0.05, -1.88, 0.03); O (0.05, 1.83, 0.10); Al (0.05, 3.87, -0.04)

Relaxed: Al12O13 and O2 (oxygen)
Energy released: 6322 kJ/mol, ±2%